Conformers (computed, isolated molecules, atoms numbered as in the SMILES, hydrogens last, ±0.004 eV)

**O=C(Nc1nnno1)c1cccc(C(=O)OC2CCCCC2)c1**

| conformer | shape | ΔE (eV) |
| --- | --- | --- |
| 1 | O1-C2-N3-C4 1°; C2-N3-C4-N5 -173°; O1-C2-C9-C10 18°; C12-C13-C14-O15 180°; C13-C14-O16-C17 180°; O16 on C17 equatorial | 0.000 |
| 2 | O1-C2-N3-C4 1°; C2-N3-C4-N5 -171°; O1-C2-C9-C10 -156°; C12-C13-C14-O15 -1°; C13-C14-O16-C17 180°; O16 on C17 equatorial | 0.028 |
| 3 | O1-C2-N3-C4 -3°; C2-N3-C4-N5 171°; O1-C2-C9-C10 155°; C12-C13-C14-O15 177°; C13-C14-O16-C17 -180°; O16 on C17 equatorial | 0.051 |
| 4 | O1-C2-N3-C4 2°; C2-N3-C4-N5 7°; O1-C2-C9-C10 17°; C12-C13-C14-O15 179°; C13-C14-O16-C17 179°; O16 on C17 equatorial | 0.086 |
| 5 | O1-C2-N3-C4 -145°; C2-N3-C4-N5 -5°; O1-C2-C9-C10 33°; C12-C13-C14-O15 -179°; C13-C14-O16-C17 179°; O16 on C17 equatorial | 0.101 |

**CN(/C=C/CCl)CC(C)(C)C**

| conformer | shape | ΔE (eV) |
| --- | --- | --- |
| 1 | C1-N2-C3-C4 -4°; C3-C4-C5-Cl6 -107°; C1-N2-C7-C8 86°; N2-C7-C8-C9 179° | 0.000 |
| 2 | C1-N2-C3-C4 -5°; C3-C4-C5-Cl6 107°; C1-N2-C7-C8 95°; N2-C7-C8-C9 -178° | 0.001 |
| 3 | C1-N2-C3-C4 -5°; C3-C4-C5-Cl6 -105°; C1-N2-C7-C8 90°; N2-C7-C8-C9 -60° | 0.003 |
| 4 | C1-N2-C3-C4 161°; C3-C4-C5-Cl6 -108°; C1-N2-C7-C8 107°; N2-C7-C8-C9 -178° | 0.035 |
| 5 | C1-N2-C3-C4 163°; C3-C4-C5-Cl6 110°; C1-N2-C7-C8 106°; N2-C7-C8-C9 -58° | 0.045 |

**CC(=O)CN(C)/C=C\C#N**

| conformer | shape | ΔE (eV) |
| --- | --- | --- |
| 1 | C1-C2-C4-N5 171°; C2-C4-N5-C6 81°; C4-N5-C7-C8 -6° | 0.000 |
| 2 | C1-C2-C4-N5 69°; C2-C4-N5-C6 71°; C4-N5-C7-C8 -1° | 0.129 |
| 3 | C1-C2-C4-N5 177°; C2-C4-N5-C6 -72°; C4-N5-C7-C8 -164° | 0.145 |
| 4 | C1-C2-C4-N5 38°; C2-C4-N5-C6 70°; C4-N5-C7-C8 161° | 0.154 |